## Conformers (computed, isolated molecules, atoms numbered as in the SMILES, hydrogens last, machine-learned potential, ±0.4 kJ/mol)

### c1ncc(CCCn2ncc3nccnc32)cn1

| conformer | shape | ΔE (kJ/mol) |
| --- | --- | --- |
| 1 | C3-C4-C5-C6 -126°; C4-C5-C6-C7 66°; C5-C6-C7-N8 -69°; C6-C7-N8-N9 -64° | 0.00 |
| 2 | C3-C4-C5-C6 56°; C4-C5-C6-C7 76°; C5-C6-C7-N8 -56°; C6-C7-N8-N9 111° | 1.59 |
| 3 | C3-C4-C5-C6 -112°; C4-C5-C6-C7 63°; C5-C6-C7-N8 60°; C6-C7-N8-N9 55° | 5.85 |
| 4 | C3-C4-C5-C6 81°; C4-C5-C6-C7 69°; C5-C6-C7-N8 65°; C6-C7-N8-N9 -97° | 6.27 |
| 5 | C3-C4-C5-C6 -67°; C4-C5-C6-C7 -68°; C5-C6-C7-N8 -65°; C6-C7-N8-N9 -62° | 6.37 |

### NCC(=O)/C=C/C(F)F

| conformer | shape | ΔE (kJ/mol) |
| --- | --- | --- |
| 1 | H10-N1-C2-C3 -54°; N1-C2-C3-O4 3°; C2-C3-C5-C6 1°; C5-C6-C7-F8 -120° | 0.00 |
| 2 | H10-N1-C2-C3 -56°; N1-C2-C3-O4 0°; C2-C3-C5-C6 173°; C5-C6-C7-F8 3° | 0.25 |
| 3 | H10-N1-C2-C3 26°; N1-C2-C3-O4 -11°; C2-C3-C5-C6 -176°; C5-C6-C7-F8 -124° | 2.95 |
| 4 | H10-N1-C2-C3 27°; N1-C2-C3-O4 -13°; C2-C3-C5-C6 0°; C5-C6-C7-F8 -127° | 5.92 |
| 5 | H10-N1-C2-C3 166°; N1-C2-C3-O4 136°; C2-C3-C5-C6 -180°; C5-C6-C7-F8 -121° | 6.02 |

### NCC(=O)/C=C\C(F)F

| conformer | shape | ΔE (kJ/mol) |
| --- | --- | --- |
| 1 | H10-N1-C2-C3 -57°; N1-C2-C3-O4 1°; C2-C3-C5-C6 167°; C5-C6-C7-F8 112° | 0.00 |
| 2 | H10-N1-C2-C3 56°; N1-C2-C3-O4 0°; C2-C3-C5-C6 179°; C5-C6-C7-F8 -123° | 0.05 |
| 3 | H10-N1-C2-C3 145°; N1-C2-C3-O4 -11°; C2-C3-C5-C6 -180°; C5-C6-C7-F8 -120° | 2.83 |
| 4 | H10-N1-C2-C3 165°; N1-C2-C3-O4 132°; C2-C3-C5-C6 -166°; C5-C6-C7-F8 135° | 6.71 |